**Electron affinities of radicals (computed, isolated molecules, 298.15 K, ±0.02 eV)**

{"radical": "C[C](C=O)S(C)=O", "anion": "C[C-](C=O)S(C)=O", "electron_affinity_ev": 2.649}
{"radical": "[CH2]S(=O)C(C)C=O", "anion": "[CH2-]S(=O)C(C)C=O", "electron_affinity_ev": 2.157}
{"radical": "[C]#CCC(O)(O)C#CC", "anion": "[C-]#CCC(O)(O)C#CC", "electron_affinity_ev": 3.572}
{"radical": "C#CCC([O])(O)C#CC", "anion": "C#CCC([O-])(O)C#CC", "electron_affinity_ev": 2.944}